## Conformers (computed, gas phase, atoms numbered as in the SMILES, hydrogens last, ±0.4 kJ/mol)

### NC[C@H](C[C@@H]1CO1)B(O)O

| conformer | shape | relative energy (kJ/mol) |
| --- | --- | --- |
| 1 | H11-N1-C2-C3 -168°; N1-C2-C3-C4 64°; C2-C3-C4-C5 150°; C3-C4-C5-C6 141°; C2-C3-B8-O9 162°; hydrogen bond O9-H···O7 1.80 Å | 0.00 |
| 2 | H11-N1-C2-C3 -72°; N1-C2-C3-C4 -62°; C2-C3-C4-C5 152°; C3-C4-C5-C6 142°; C2-C3-B8-O9 -25°; hydrogen bond O10-H···O7 1.80 Å | 2.13 |
| 3 | H11-N1-C2-C3 -77°; N1-C2-C3-C4 -174°; C2-C3-C4-C5 -62°; C3-C4-C5-C6 154°; C2-C3-B8-O9 -165° | 23.45 |
| 4 | H11-N1-C2-C3 62°; N1-C2-C3-C4 -64°; C2-C3-C4-C5 176°; C3-C4-C5-C6 138°; C2-C3-B8-O9 -120° | 32.38 |

### C[C@H](c1ccccc1)c1cnc2c(c1)OCS2

| conformer | shape | relative energy (kJ/mol) |
| --- | --- | --- |
| 1 | C1-C2-C3-C4 166°; C1-C2-C9-C10 -107° | 0.00 |
| 2 | C1-C2-C3-C4 95°; C1-C2-C9-C10 -154° | 2.81 |

### CC(=O)Nc1ccc(C(C)(C)C)cc1C(C)(C)C

| conformer | shape | relative energy (kJ/mol) |
| --- | --- | --- |
| 1 | C1-C2-N4-C5 -7°; C2-N4-C5-C6 -69°; C7-C8-C9-C10 0°; C13-C14-C15-C16 1° | 0.00 |
| 2 | C1-C2-N4-C5 -177°; C2-N4-C5-C6 -4°; C7-C8-C9-C10 1°; C13-C14-C15-C16 0° | 0.50 |
| 3 | C1-C2-N4-C5 -10°; C2-N4-C5-C6 -66°; C7-C8-C9-C10 -180°; C13-C14-C15-C16 -2° | 0.68 |
| 4 | C1-C2-N4-C5 -178°; C2-N4-C5-C6 -33°; C7-C8-C9-C10 -179°; C13-C14-C15-C16 122° | 1.06 |

### CN(C)[C@H]1CCN(N)C1

| conformer | shape | relative energy (kJ/mol) |
| --- | --- | --- |
| 1 | C1-N2-C4-C5 67°; C6-N7-N8-H21 37° | 0.00 |
| 2 | C1-N2-C4-C5 -70°; C6-N7-N8-H21 79° | 4.58 |
| 3 | C1-N2-C4-C5 -70°; C6-N7-N8-H21 163° | 4.62 |
| 4 | C1-N2-C4-C5 176°; C6-N7-N8-H21 79° | 5.55 |
| 5 | C1-N2-C4-C5 -50°; C6-N7-N8-H21 -163° | 7.67 |